# Enthalpies of homolysis of [N-]=[N+]=NC(=O)c1ccc(S)cc1, calculated (gas phase, 298.15 K, ±0.5 kcal/mol)

bond	radicals formed	enthalpy of homolysis (kcal/mol)
C-H	[N-]=[N+]=NC(=O)c1c[c]c(S)cc1 + [H]	113.8
C-H	[N-]=[N+]=NC(=O)c1[c]cc(S)cc1 + [H]	113.6
C-C	[N-]=[N+]=N[C]=O + Sc1cc[c]cc1	105.8
C-S	[N-]=[N+]=NC(=O)c1cc[c]cc1 + [SH]	88.4
S-H	[N-]=[N+]=NC(=O)c1ccc([S])cc1 + [H]	82.0
C-N	[N]=[N+]=[N-] + O=[C]c1ccc(S)cc1	79.2